## Computed isomers (isolated molecules, 298.15 K)

### C13H14N6O3S2 (±0.3 kcal/mol)

isomer: enthalpy above the lowest of these (kcal/mol)
- O=S(=O)(c1ccc2nn[nH]c2c1)[C@H]1CCCC[C@@H]1Sc1nnon1: 1.9
- O=S(=O)(c1ccc2nn[nH]c2c1)[C@H]1CCCC[C@H]1Sc1nnon1: 0.0

### C12H22N2 (±0.6 kcal/mol)

- C1CC[C@H]2C[C@H]3CNN[C@H]3C[C@H]2CC1: 27.7
- C1C[C@H]2CCC[C@H](N[C@@H]3CCN3)[C@H]2C1: 27.7
- C1C[C@H]2CNCC[C@H]3CCN[C@@H]3[C@@H]2C1: 19.3
- C1C[C@H]2CCN(C[C@H]3CCNC3)[C@H]2C1: 19.2
- C1C[C@H]2CCC[C@H]3NCN[C@@H]3C[C@@H]2C1: 14.9
- C1CC[C@H]2CCN[C@H]3NCC[C@@]23CC1: 12.4
- C1C[C@H]2CCC[C@]23CCNCN[C@@H]3C1: 12.3
- C1CC[C@]23CCNC[C@H]2CC[C@@H]3NC1: 12.3
- C1CC[C@]23CCNC[C@H]2CCN[C@H]3C1: 4.7
- C1CN[C@H]2[C@H](C1)CN[C@H]1CCCC[C@H]21: 0.0

### C12H17N3O2S (±0.3 kcal/mol)

- C=Cc1ccc(S(=O)(=O)N[C@]23CCCC[C@@H]2N3)[nH]1: 36.9
- C=Cc1ccc(S(=O)(=O)N[C@]23CCCC[C@H]2N3)[nH]1: 0.0

### C4H4N2O2 (±0.4 kcal/mol)

- C#CN1C[C@H]1[N+](=O)[O-]: 166.4
- C#CC/N=C/[N+](=O)[O-]: 150.8
- CC(=O)O/N=C\C#N: 70.8
- N#CC/N=C/C(=O)O: 40.2
- O=c1cc[nH]c(=O)[nH]1: 0.0

### C16H17N3O2 (±0.3 kcal/mol)

- CC(=O)Nc1cccc(C(C)=O)c1/C=C/c1cn[nH]c1C: 1.4
- CC(=O)Nc1cccc(C(C)=O)c1/C=C\c1cn[nH]c1C: 0.0

### C9H7FN4 (±0.2 kcal/mol)

- C/C(=C\F)c1nncc2cnncc12: 0.3
- C/C(=C/F)c1nncc2cnncc12: 0.0